Bond dissociation enthalpy by substituent (computed, isolated molecules, 298.15 K, ±0.6 kcal/mol)

substituent,molecule,product,bond dissociation enthalpy (kcal/mol)
isopropyl,C=Cc1ccncc1C(C)C,C=Cc1ccn[c]c1C(C)C + [H],105.4
amino,C=Cc1ccncc1N,C=Cc1ccn[c]c1N + [H],106.4
vinyl,C=Cc1ccncc1C=C,C=Cc1[c]nccc1C=C + [H],106.5
benzyl,C=Cc1ccncc1Cc1ccccc1,C=Cc1ccn[c]c1Cc1ccccc1 + [H],107.2
trifluoromethyl,C=Cc1ccncc1C(F)(F)F,C=Cc1ccn[c]c1C(F)(F)F + [H],108.2

substituent,molecule,product,bond dissociation enthalpy (kcal/mol)
2-furyl,C[Si](C)(C)CN(C=O)Cc1ccco1,C[Si](C)(C)C[N]C=O + [CH2]c1ccco1,71.3
isopropyl,CC(C)CN(C=O)C[Si](C)(C)C,[CH2]C(C)C + C[Si](C)(C)C[N]C=O,87.1
2-oxopropyl,CC(=O)CCN(C=O)C[Si](C)(C)C,[CH2]CC(C)=O + C[Si](C)(C)C[N]C=O,87.2
cyanomethyl,C[Si](C)(C)CN(C=O)CCC#N,C[Si](C)(C)C[N]C=O + [CH2]CC#N,87.4
phenoxy,C[Si](C)(C)CN(C=O)COc1ccccc1,C[Si](C)(C)C[N]C=O + [CH2]Oc1ccccc1,87.6

substituent	molecule	product	bond dissociation enthalpy (kcal/mol)
methoxy	anisole, COc1ccccc1	COc1c[c]ccc1 + [H]	112.4
4-methoxyphenyl	(4-methoxyphenyl)benzene, COc1ccc(-c2ccccc2)cc1	COc1ccc(-c2c[c]ccc2)cc1 + [H]	112.5
acetamido	acetamidobenzene, CC(=O)Nc1ccccc1	CC(=O)Nc1c[c]ccc1 + [H]	112.6
fluoro	fluorobenzene, Fc1ccccc1	Fc1c[c]ccc1 + [H]	112.9
difluoromethyl	difluoromethylbenzene, FC(F)c1ccccc1	FC(F)c1c[c]ccc1 + [H]	113.0